**Acidities of C#CC(O)C(=O)OCS (computed, gas phase, 298.15 K, ±0.5 kcal/mol)**

| ion formed | atom | deprotonation enthalpy (kcal/mol) |
| --- | --- | --- |
| C#CC(O)C(=O)OC[S-] | S | 338.7 |
| C#C[C-](O)C(=O)OCS | C | 348.5 |
| C#CC([O-])C(=O)OCS | O | 359.5 |
| [C-]#CC(O)C(=O)OCS | C | 365.0 |